Calculated geometry (gas phase, Å, at the energy minimum):

**CC(=O)N[C@@H]1C[C@]2(N)CC[C@@]12COc1cc(C#N)cc(CCO)n1, C17H22N4O3**

Rotational constants (GHz): 0.366, 0.169, 0.157

46
C17H22N4O3
H -2.577 1.437 -3.478
C 0.211 -1.082 4.085
N 0.670 -1.242 -0.551
C -0.237 0.326 1.725
H 1.699 -2.360 0.802
C -3.041 0.087 -1.879
H 1.944 3.059 -0.201
N -0.998 1.484 -0.608
H 1.999 -1.063 -3.483
C 1.459 -0.503 -2.724
H -3.984 -0.207 -2.343
H -1.367 -1.941 1.178
O 2.871 -1.457 -1.044
H -0.821 3.186 -3.504
H 1.027 -3.419 3.966
C 0.146 1.867 -0.070
C 0.818 -1.728 0.785
H 0.396 -0.481 -2.956
H -2.355 -1.728 -2.134
H 2.369 -0.820 3.635
H 1.507 0.747 3.561
H -0.700 0.760 2.608
C 0.215 -1.970 2.792
C 0.774 -0.772 2.050
C 1.434 -0.327 3.406
C -0.441 -2.440 1.454
H -0.659 -0.444 4.204
C -0.537 2.832 -2.525
O 0.534 1.384 1.115
H 1.845 0.516 -2.726
C 1.021 2.776 -0.683
H -0.224 -0.908 -0.881
H 1.375 -3.652 2.397
H 0.406 -1.605 5.020
H -1.020 0.030 1.037
N 1.279 -2.943 3.110
C -2.641 1.454 -2.390
C 1.505 4.191 -2.613
H -3.174 0.119 -0.797
C 0.655 3.259 -1.925
O -2.008 -0.838 -2.220
N 2.180 4.945 -3.175
H -0.545 -3.515 1.304
C -1.332 1.944 -1.824
C 1.750 -1.116 -1.377
H -3.431 2.160 -2.123

**CC(=O)N[C@@H]1C[C@]2(N)CC[C@]12COc1cc(C#N)cc(CCO)n1, C17H22N4O3**

Rotational constants (GHz): 0.378, 0.192, 0.175

46
C17H22N4O3
H -3.769 2.101 -1.162
H 1.068 -1.611 -2.302
C 3.023 0.883 -1.263
N -3.269 -3.570 3.401
C -2.872 -1.524 0.595
H 2.591 1.280 -3.352
C 0.371 0.215 2.449
N -0.966 -1.172 -0.805
O 1.003 -2.263 -0.336
C -0.284 -2.023 -0.058
O 1.195 -0.439 3.068
C -0.816 -2.698 1.049
C -0.966 0.578 3.049
C -2.950 0.125 -1.302
H 0.310 1.711 -1.359
C -2.753 -3.073 2.493
H 4.736 -0.106 -0.758
H -2.153 2.807 0.297
C -2.242 -0.912 -0.474
H 2.605 -1.898 -1.454
H 4.404 -0.133 -2.367
N 4.351 0.427 -1.527
H 3.703 1.519 0.774
H 2.405 2.734 -2.350
C 0.961 1.028 -1.902
H -1.682 0.912 2.301
H -0.202 -3.366 1.633
C -3.226 1.399 -0.526
H 0.371 0.562 -2.689
C 1.609 -1.462 -1.367
C 2.303 1.649 -2.366
H -3.841 1.181 0.352
H 2.291 -0.422 1.031
O -1.979 1.963 -0.123
C 1.706 0.003 -1.009
H 2.373 2.486 0.107
C 2.817 1.491 0.142
H -2.334 0.354 -2.170
H -0.812 1.373 3.778
H -3.907 -0.266 -1.653
C -2.135 -2.435 1.363
H -1.356 -0.288 3.578
H -3.900 -1.307 0.843
N 0.594 0.691 1.194
C 1.799 0.376 0.476
H -0.176 1.120 0.701